Computed bond dissociation enthalpies of C#Cc1ccc2ccc(OC)nc2c1 (isolated molecules, 298.15 K, machine-learned potential, ±0.6 kcal/mol)

bond	radicals formed	bond dissociation enthalpy (kcal/mol)
C-C	[C]#C + COc1ccc2cc[c]cc2n1	139.7
C-H	[C]#Cc1ccc2ccc(OC)nc2c1 + [H] (hydrogen atom)	130.7
C-H	C#Cc1[c]c2nc(OC)ccc2cc1 + [H] (hydrogen atom)	116.0
C-H	C#Cc1ccc2c[c]c(OC)nc2c1 + [H] (hydrogen atom)	114.7
C-H	C#Cc1[c]cc2ccc(OC)nc2c1 + [H] (hydrogen atom)	114.5
C-H	C#Cc1c[c]c2ccc(OC)nc2c1 + [H] (hydrogen atom)	113.0
C-H	C#Cc1ccc2[c]cc(OC)nc2c1 + [H] (hydrogen atom)	113.0
C-O	C#Cc1ccc2cc[c]nc2c1 + C[O] (methoxy radical)	105.3
C-H	C#Cc1ccc2ccc(O[CH2])nc2c1 + [H] (hydrogen atom)	98.6
C-O	C#Cc1ccc2ccc([O])nc2c1 + [CH3] (methyl radical)	75.2